Interaction energies (calculated, isolated molecules, molecules kept rigid in the shapes that they have in contact, zero with the same shapes far apart, ±0.1 kcal/mol)

cyanide, [C-]#N and trimethylamine, CN(C)C, N···C:

distance (Å)  interaction energy (kcal/mol)
3.14          -5.4
3.34          -6.8
3.54          -7.1
3.74          -6.9
3.94          -6.4
4.24          -5.5
4.54          -4.6
5.04          -3.3
5.54          -2.4
6.54          -1.4
7.54          -0.9
9.54          -0.5

O=COCF and N-methylacetamide, CNC(C)=O, C···O:

distance (Å)  interaction energy (kcal/mol)
2.52          -2.3
2.72          -5.7
2.92          -6.4
3.12          -6.0
3.32          -5.2
3.62          -4.0
3.92          -3.0
4.42          -1.8
4.92          -1.2
5.92          -0.6
6.92          -0.3
8.92          -0.1

CO[C@@H]1CS1 and hydrogen sulfide, S, S···S:

distance (Å)  interaction energy (kcal/mol)
3.59          -2.3
3.79          -3.8
3.99          -4.2
4.19          -4.0
4.39          -3.5
4.69          -2.7
4.99          -2.1
5.49          -1.2
5.99          -0.8
6.99          -0.3
7.99          -0.1
9.99          0.0

acetic acid, CC(=O)O and sulfur dioxide, O=S=O, O···S:

distance (Å)  interaction energy (kcal/mol)
2.32          -3.3
2.52          -6.5
2.72          -7.3
2.92          -6.8
3.12          -6.0
3.42          -4.5
3.72          -3.3
4.22          -1.9
4.72          -1.1
5.72          -0.5
6.72          -0.2
8.72          -0.1

formamide, NC=O and N-methylacetamide, CNC(C)=O, H···O:

distance (Å)  interaction energy (kcal/mol)
1.49          -4.6
1.69          -9.9
1.89          -11.0
2.09          -10.4
2.29          -9.2
2.59          -7.2
2.89          -5.5
3.39          -3.6
3.89          -2.4
4.89          -1.2
5.89          -0.7
7.89          -0.3

C/C(O)=C/[SiH3] and methanethiol, CS, H···S:

distance (Å)  interaction energy (kcal/mol)
2.01          -2.5
2.21          -5.0
2.41          -5.6
2.61          -5.3
2.81          -4.6
3.11          -3.6
3.41          -2.6
3.91          -1.5
4.41          -0.9
5.41          -0.3
6.41          -0.1
8.41          0.0